Proton affinities of CC(=O)C=NCS, computed (gas phase, 298.15 K, machine-learned potential, ±0.019 eV)

ion formed	atom	proton affinity (eV)
CC(=O)C=[NH+]CS	N	9.196
CC(=[OH+])C=NCS	O	8.611
CC(=O)C=NC[SH2+]	S	8.137